Calculated bond strengths (gas phase, 298.15 K, ±0.02 eV):

CSc1cc(C(=O)O)[nH]n1

bond	radicals formed	bond dissociation enthalpy (eV)
C-S	[CH3] + O=C(O)c1cc([S])n[nH]1	2.997
C-S	C[S] + O=C(O)c1c[c]n[nH]1	3.983
C-H	[CH2]Sc1cc(C(=O)O)[nH]n1 + [H]	4.126
N-H	CSC1=N[N]C(C(=O)O)=C1 + [H]	4.316
C-O	CSc1cc([C]=O)[nH]n1 + [OH]	4.799
O-H	CSc1cc(C([O])=O)[nH]n1 + [H]	4.862
C-C	CSc1c[c][nH]n1 + O=[C]O	4.924
C-H	CSc1[c]c(C(=O)O)[nH]n1 + [H]	5.294

CCOc1cc(NO)c(NC)c(C(=O)OC)c1

bond	radicals formed	bond dissociation enthalpy (eV)
N-O	CCOc1cc([NH])c(NC)c(C(=O)OC)c1 + [OH]	2.110
C-O	[CH2]C + CNc1c(NO)cc([O])cc1C(=O)OC	2.760
C-N	CCOc1cc(NO)c([NH])c(C(=O)OC)c1 + [CH3]	2.821
O-H	CCOc1cc(N[O])c(NC)c(C(=O)OC)c1 + [H]	3.119
N-H	CCOc1cc([N]O)c(NC)c(C(=O)OC)c1 + [H]	3.166
C-N	CCOc1c[c]c(NC)c(C(=O)OC)c1 + [NH]O	3.573
C-O	CCOc1cc(NO)c(NC)c(C([O])=O)c1 + [CH3]	3.763
N-H	CCOc1cc(NO)c([N]C)c(C(=O)OC)c1 + [H]	3.845
C-C	[CH3] + [CH2]Oc1cc(NO)c(NC)c(C(=O)OC)c1	3.859
C-H	[CH2]Nc1c(NO)cc(OCC)cc1C(=O)OC + [H]	4.105
C-H	C[CH]Oc1cc(NO)c(NC)c(C(=O)OC)c1 + [H]	4.168
C-H	[CH2]OC(=O)c1cc(OCC)cc(NO)c1NC + [H]	4.298
C-O	CCOc1cc([C]=O)c(NC)c(NO)c1 + C[O]	4.321
C-O	CC[O] + CNc1c(NO)c[c]cc1C(=O)OC	4.432
C-H	[CH2]COc1cc(NO)c(NC)c(C(=O)OC)c1 + [H]	4.454
C-N	CCOc1cc(NO)[c]c(C(=O)OC)c1 + C[NH]	4.458
C-C	CCOc1c[c]c(NC)c(NO)c1 + CO[C]=O	4.695
C-H	CCOc1[c]c(C(=O)OC)c(NC)c(NO)c1 + [H]	4.923
C-H	CCOc1[c]c(NO)c(NC)c(C(=O)OC)c1 + [H]	4.956